**Computed reaction energies (gas phase, 298.15 K, from a machine-learned potential, ±0.9 kcal/mol)**

reaction: type; reaction enthalpy (kcal/mol)
- CSC(NC(=O)c1ccccc1)C(C)=O + CO ⇌ COC(C)(O)C(NC(=O)c1ccccc1)SC: addition of methanol to the carbonyl group; -8.2
- CSC(NC(=O)c1ccccc1)C(C)=O + ClCl ⇌ CSC(NC(=O)c1ccccc1Cl)C(C)=O + Cl: chlorination of the aromatic ring; -25.2
- CSC(NC(=O)c1ccccc1)C(C)=O + O ⇌ CSC(NC(=O)c1ccccc1)C(C)(O)O: hydration of the carbonyl group; -4.4
- CSC(NC(=O)c1ccccc1)C(C)=O + ClCl ⇌ CC(=O)C(NC(=O)c1ccccc1)SCCl + Cl: chlorination of a saturated carbon; -26.2